# Acidities (calculated, isolated molecules, 298.15 K, machine-learned potential, ±2 kJ/mol)

## CS(=O)(=O)COCO

{"ion_formed": "CS(=O)(=O)COC[O-]", "atom": "O", "deprotonation_enthalpy_kj_per_mol": 1455.9}
{"ion_formed": "[CH2-]S(=O)(=O)COCO", "atom": "C", "deprotonation_enthalpy_kj_per_mol": 1498.5}
{"ion_formed": "CS(=O)(=O)[CH-]OCO", "atom": "C", "deprotonation_enthalpy_kj_per_mol": 1511.9}

## C#CCOc1nncs1

{"ion_formed": "[C-]#CCOc1nncs1", "atom": "C", "deprotonation_enthalpy_kj_per_mol": 1521.0}